## Tautomers (calculated, isolated molecules, 298.15 K, machine-learned potential, ±0.02 eV)

tautomer A,tautomer B,ΔH (A to B) (eV),ΔG (A to B) (eV)
C=C(O)Oc1cc(=N)[nH]o1,CC(=O)Oc1cc(N)no1,-1.917,-1.933
CC(=O)Oc1cc(=N)[nH]o1,CC(=O)Oc1cc(N)no1,-0.812,-0.818
C=C(O)Oc1cc(N)no1,CC(=O)Oc1cc(N)no1,-1.128,-1.133
C=C(O)Oc1cc(S(C)(=O)=O)no1,CC(=O)Oc1cc(S(C)(=O)=O)no1,-1.124,-1.136
C=C(O)Oc1cc(S(C)(=O)=O)on1,CC(=O)Oc1cc(S(C)(=O)=O)on1,-1.021,-1.065
CC(=O)Oc1cc(=S)o[nH]1,CC(=O)Oc1cc(S)on1,-0.346,-0.405
CC(=O)OC1=NOC(=S)C1,CC(=O)Oc1cc(S)on1,-0.255,-0.291
C=C(O)Oc1cc(S)on1,CC(=O)Oc1cc(S)on1,-0.979,-1.024
C=C(O)Oc1cc(=S)o[nH]1,CC(=O)Oc1cc(S)on1,-1.498,-1.563
C=C(O)Oc1cc([N+](=O)[O-])no1,CC(=O)Oc1cc([N+](=O)[O-])no1,-1.138,-1.155
C=C(O)c1cc(-c2ccccc2)no1,CC(=O)c1cc(-c2ccccc2)no1,-0.455,-0.479